**Interaction energies (calculated, isolated molecules, molecules kept rigid in the shapes that they have in contact, zero with the same shapes far apart, machine-learned potential, ±0.4 kJ/mol)**

C=CC(=C)CO and Br, O···Br:

distance (Å),interaction energy (kJ/mol)
2.87,-9
3.07,-22
3.27,-25
3.47,-23
3.67,-20
3.97,-15
4.27,-11
4.77,-6
5.27,-4
6.27,-2
7.27,-1
9.27,0

COC=O and BrBr, O···Br:

distance (Å),interaction energy (kJ/mol)
2.32,-5
2.52,-17
2.72,-20
2.92,-19
3.12,-16
3.42,-12
3.72,-8
4.22,-5
4.72,-3
5.72,-1
6.72,0
8.72,0

FN1CC1 and NC=O, N···H:

distance (Å),interaction energy (kJ/mol)
1.65,-17
1.85,-35
2.05,-39
2.25,-37
2.45,-33
2.75,-25
3.05,-19
3.55,-12
4.05,-8
5.05,-4
6.05,-2
8.05,-1

C#CC=C=CC and ClC(Cl)Cl, C···Cl:

distance (Å),interaction energy (kJ/mol)
3.28,-8
3.48,-14
3.68,-16
3.88,-15
4.08,-13
4.38,-10
4.68,-8
5.18,-5
5.68,-3
6.68,-1
7.68,-1
9.68,0